## Calculated bonds broken and formed (isolated molecules, 298.15 K, bond dissociation enthalpies in kcal/mol, ±0.5 kcal/mol)

NC(=O)CC=CO + water, O -> hydrogen peroxide, OO + C=CCC(N)=O
Broken: O-C in NC(=O)CC=CO 113.9, O-H in water, O 118.6
Formed: O-O in hydrogen peroxide, OO 50.1, C-H in C=CCC(N)=O 110.8
ΔH = 232.5 - 160.9 = 71.6 kcal/mol

NC=CCC1CC1 + chlorine, ClCl -> NC=CCCl + chlorocyclopropane, ClC1CC1
Broken: C-C in NC=CCC1CC1 80.6, Cl-Cl in chlorine, ClCl 57.8
Formed: C-Cl in NC=CCCl 68.3, C-Cl in chlorocyclopropane, ClC1CC1 91.7
ΔH = 138.4 - 160.0 = -21.6 kcal/mol

NC=CCS + chlorine, ClCl -> SCC=CCl + NCl
Broken: C-N in NC=CCS 102.9, Cl-Cl in chlorine, ClCl 57.8
Formed: C-Cl in SCC=CCl 95.4, N-Cl in NCl 61.3
ΔH = 160.7 - 156.7 = 4.0 kcal/mol

NC=CC[N+](=O)[O-] + chloromethane, CCl -> CC=CC[N+](=O)[O-] + NCl
Broken: C-N in NC=CC[N+](=O)[O-] 106.5, C-Cl in chloromethane, CCl 83.6
Formed: C-C in CC=CC[N+](=O)[O-] 103.0, N-Cl in NCl 61.3
ΔH = 190.1 - 164.3 = 25.8 kcal/mol